Bonds broken and formed (computed, isolated molecules, 298.15 K, bond dissociation enthalpies in kcal/mol, ±0.5 kcal/mol)

CSCC(N)CBr + water (O) -> CSCO + NCCBr; broken C-C in CSCC(N)CBr 70.5, O-H in water (O) 118.6; formed C-O in CSCO 88.1, C-H in NCCBr 86.6; ΔH 189.1 - 174.7 = 14.4 kcal/mol

OCCN=CCc1ccccc1 + bromine (BrBr) -> BrCN=CCc1ccccc1 + OCBr; broken C-C in OCCN=CCc1ccccc1 77.3, Br-Br in bromine (BrBr) 46.0; formed C-Br in BrCN=CCc1ccccc1 58.4, C-Br in OCBr 68.7; ΔH 123.3 - 127.1 = -3.8 kcal/mol

C=CC(=C=O)CCC(C)=O + hydrogen peroxide (OO) -> vinyl alcohol (C=CO) + CC(=O)CCC(O)=C=O; broken C-C in C=CC(=C=O)CCC(C)=O 105.5, O-O in hydrogen peroxide (OO) 50.1; formed C-O in vinyl alcohol (C=CO) 109.7, C-O in CC(=O)CCC(O)=C=O 89.6; ΔH 155.6 - 199.3 = -43.7 kcal/mol